## Conformers (computed, gas phase, atoms numbered as in the SMILES, hydrogens last, ±0.1 kcal/mol)

### CCO[SiH2]C1CCC1

conformer: shape | energy above the lowest (kcal/mol)
- 1: C1-C2-O3-Si4 -180°; C2-O3-Si4-C5 180°; O3-Si4-C5-C6 52° | 0.00
- 2: C1-C2-O3-Si4 -179°; C2-O3-Si4-C5 -179°; O3-Si4-C5-C6 168° | 0.28
- 3: C1-C2-O3-Si4 179°; C2-O3-Si4-C5 -179°; O3-Si4-C5-C6 173° | 0.35
- 4: C1-C2-O3-Si4 -170°; C2-O3-Si4-C5 -60°; O3-Si4-C5-C6 176° | 0.45
- 5: C1-C2-O3-Si4 -177°; C2-O3-Si4-C5 -61°; O3-Si4-C5-C6 177° | 0.46

### CCO[SiH2]CCl

- 1: C1-C2-O3-Si4 153°; C2-O3-Si4-C5 77°; O3-Si4-C5-Cl6 -65° | 0.00
- 2: C1-C2-O3-Si4 -179°; C2-O3-Si4-C5 -180°; O3-Si4-C5-Cl6 180° | 0.08
- 3: C1-C2-O3-Si4 177°; C2-O3-Si4-C5 -74°; O3-Si4-C5-Cl6 -178° | 0.39
- 4: C1-C2-O3-Si4 108°; C2-O3-Si4-C5 80°; O3-Si4-C5-Cl6 179° | 0.56
- 5: C1-C2-O3-Si4 122°; C2-O3-Si4-C5 -178°; O3-Si4-C5-Cl6 180° | 0.58

### CCO[SiH2]CN

- 1: C1-C2-O3-Si4 -178°; C2-O3-Si4-C5 -173°; O3-Si4-C5-N6 56°; Si4-C5-N6-H16 -58° | 0.00
- 2: C1-C2-O3-Si4 -101°; C2-O3-Si4-C5 67°; O3-Si4-C5-N6 -72°; Si4-C5-N6-H16 -179° | 0.15
- 3: C1-C2-O3-Si4 166°; C2-O3-Si4-C5 65°; O3-Si4-C5-N6 -70°; Si4-C5-N6-H16 179° | 0.31
- 4: C1-C2-O3-Si4 -109°; C2-O3-Si4-C5 169°; O3-Si4-C5-N6 -55°; Si4-C5-N6-H16 176° | 0.41
- 5: C1-C2-O3-Si4 177°; C2-O3-Si4-C5 -178°; O3-Si4-C5-N6 -170°; Si4-C5-N6-H16 69° | 0.61